Conformers, calculated (gas phase, atoms numbered as in the SMILES, hydrogens last, ±0.4 kJ/mol)

C#C[C@H]1N[C@H]2NC[C@]3(F)CCN[C@]23[C@@H](C)N1

| conformer | shape | relative energy (kJ/mol) |
| --- | --- | --- |
| 1 | C2 on C3 equatorial; N6 on C5 equatorial; N12 on C13 equatorial; C8 on C13 axial; C15 on C14 equatorial | 0.00 |
| 2 | C2 on C3 equatorial; N6 on C5 equatorial; N12 on C13 equatorial; C8 on C13 axial; C15 on C14 equatorial | 6.33 |
| 3 | C2 on C3 equatorial; N6 on C5 equatorial; N12 on C13 equatorial; C8 on C13 axial; C15 on C14 equatorial | 11.05 |
| 4 | differs in other angles | 16.58 |
| 5 | differs in other angles | 24.24 |

C#C[C@H]1N[C@H]2NC[C@@]3(F)CCN[C@]23[C@H](C)N1

| conformer | shape | relative energy (kJ/mol) |
| --- | --- | --- |
| 1 | C2 on C3 axial; N6 on C5 axial; N12 on C13 axial; C8 on C13 equatorial; C15 on C14 equatorial | 0.00 |
| 2 | differs in other angles | 3.13 |
| 3 | hydrogen bond N6-H···N16 2.29 Å | 8.45 |
| 4 | differs in other angles | 10.49 |
| 5 | hydrogen bond N6-H···N16 2.28 Å | 20.60 |

CC(=O)O/N=C\c1nnoc1C(C)=O

| conformer | shape | relative energy (kJ/mol) |
| --- | --- | --- |
| 1 | C1-C2-O4-N5 -2°; C2-O4-N5-C6 174°; N5-C6-C7-N8 151°; O10-C11-C12-C13 -56° | 0.00 |
| 2 | C1-C2-O4-N5 180°; C2-O4-N5-C6 -180°; N5-C6-C7-N8 0°; O10-C11-C12-C13 0° | 5.03 |
| 3 | C1-C2-O4-N5 -175°; C2-O4-N5-C6 -173°; N5-C6-C7-N8 2°; O10-C11-C12-C13 0° | 5.13 |
| 4 | C1-C2-O4-N5 1°; C2-O4-N5-C6 180°; N5-C6-C7-N8 -1°; O10-C11-C12-C13 0° | 7.48 |
| 5 | C1-C2-O4-N5 -178°; C2-O4-N5-C6 170°; N5-C6-C7-N8 143°; O10-C11-C12-C13 -24° | 7.71 |

CC(=O)OC[C@H](F)C(F)F

| conformer | shape | relative energy (kJ/mol) |
| --- | --- | --- |
| 1 | C1-C2-O4-C5 180°; C2-O4-C5-C6 -178°; O4-C5-C6-F7 67°; C5-C6-C8-F9 -55° | 0.00 |
| 2 | C1-C2-O4-C5 -179°; C2-O4-C5-C6 -79°; O4-C5-C6-F7 -64°; C5-C6-C8-F9 -68° | 1.49 |
| 3 | C1-C2-O4-C5 -179°; C2-O4-C5-C6 -81°; O4-C5-C6-F7 -60°; C5-C6-C8-F9 -175° | 4.21 |
| 4 | C1-C2-O4-C5 -180°; C2-O4-C5-C6 75°; O4-C5-C6-F7 174°; C5-C6-C8-F9 41° | 4.57 |
| 5 | C1-C2-O4-C5 -180°; C2-O4-C5-C6 178°; O4-C5-C6-F7 -175°; C5-C6-C8-F9 60° | 6.77 |

O=C(O)[C@H]1C[C@@H](N[C@H]2CNCCOC2)CN1

| conformer | shape | relative energy (kJ/mol) |
| --- | --- | --- |
| 1 | O1-C2-O3-H17 179°; O1-C2-C4-C5 60°; C5-C6-N7-C8 -171°; C6-N7-C8-C9 138°; hydrogen bond O3-H···N16 1.89 Å | 0.00 |
| 2 | O1-C2-O3-H17 0°; O1-C2-C4-C5 -114°; C5-C6-N7-C8 177°; C6-N7-C8-C9 62° | 3.04 |
| 3 | O1-C2-O3-H17 1°; O1-C2-C4-C5 -116°; C5-C6-N7-C8 -70°; C6-N7-C8-C9 163° | 3.91 |
| 4 | O1-C2-O3-H17 0°; O1-C2-C4-C5 -113°; C5-C6-N7-C8 -147°; C6-N7-C8-C9 170° | 6.74 |
| 5 | O1-C2-O3-H17 180°; O1-C2-C4-C5 60°; C5-C6-N7-C8 -150°; C6-N7-C8-C9 175°; hydrogen bond O3-H···N16 1.88 Å | 8.56 |

O=C(O)[C@H]1C[C@@H](N[C@@H]2CNCCOC2)CN1

| conformer | shape | relative energy (kJ/mol) |
| --- | --- | --- |
| 1 | O1-C2-O3-H17 0°; O1-C2-C4-C5 -117°; C5-C6-N7-C8 179°; C6-N7-C8-C9 -174° | 0.00 |
| 2 | O1-C2-O3-H17 179°; O1-C2-C4-C5 65°; C5-C6-N7-C8 -72°; C6-N7-C8-C9 -137°; hydrogen bond O3-H···N16 1.90 Å | 2.00 |
| 3 | O1-C2-O3-H17 -179°; O1-C2-C4-C5 53°; C5-C6-N7-C8 -60°; C6-N7-C8-C9 -75°; hydrogen bond O3-H···N16 1.89 Å | 2.28 |
| 4 | O1-C2-O3-H17 -178°; O1-C2-C4-C5 51°; C5-C6-N7-C8 -60°; C6-N7-C8-C9 -64°; hydrogen bond O3-H···N16 1.88 Å | 4.66 |
| 5 | O1-C2-O3-H17 0°; O1-C2-C4-C5 -111°; C5-C6-N7-C8 -155°; C6-N7-C8-C9 -68° | 9.87 |